# Conformers of O=C(O)[C@H]1CNC[C@@H]1N(CO)CF, calculated (isolated molecules, atoms numbered as in the SMILES, hydrogens last, ±0.1 kcal/mol)

| conformer | shape | energy above the lowest (kcal/mol) |
| --- | --- | --- |
| 1 | O1-C2-O3-H14 -179°; O1-C2-C4-C5 -11°; C7-C8-N9-C10 160°; C8-N9-C10-O11 68°; N9-C10-O11-H24 60°; hydrogen bond O3-H···O11 1.77 Å | 0.00 |
| 2 | O1-C2-O3-H14 0°; O1-C2-C4-C5 -116°; C7-C8-N9-C10 -46°; C8-N9-C10-O11 -64°; N9-C10-O11-H24 -60° | 1.87 |
| 3 | O1-C2-O3-H14 -1°; O1-C2-C4-C5 -142°; C7-C8-N9-C10 171°; C8-N9-C10-O11 -57°; N9-C10-O11-H24 89°; hydrogen bond O11-H···O1 2.06 Å | 2.90 |
| 4 | O1-C2-O3-H14 1°; O1-C2-C4-C5 -106°; C7-C8-N9-C10 -46°; C8-N9-C10-O11 -150°; N9-C10-O11-H24 52° | 4.16 |
| 5 | O1-C2-O3-H14 0°; O1-C2-C4-C5 -146°; C7-C8-N9-C10 -179°; C8-N9-C10-O11 -61°; N9-C10-O11-H24 81°; hydrogen bond O11-H···O1 2.00 Å | 4.94 |